**Computed heats of reaction (gas phase, 298.15 K, ±0.03 eV)**

reaction	type	heat of reaction (eV)	ΔG (eV)
CC(=S)CC(=O)O + ClCl (chlorine) ⇌ CC(=S)C(Cl)C(=O)O + Cl (hydrogen chloride)	chlorination of a saturated carbon	-1.029	-0.997
CC(=S)CC(=O)O + C (methane) ⇌ CC(=O)O (acetic acid) + CC(C)=S	exchange of groups with methane	-0.007	-0.106
CC(=S)CC(=O)O + ClCl (chlorine) ⇌ O=C(O)CC(=S)CCl + Cl (hydrogen chloride)	chlorination of a saturated carbon	-1.146	-1.109
CC(=S)CC(=O)O + CO (methanol) ⇌ COC(=O)CC(C)=S + O (water)	esterification with methanol	-0.222	-0.166
C#CCC(=S)OCO ⇌ C#CCC(=S)OC=O + [H][H] (hydrogen)	loss of hydrogen from the alcohol	0.723	0.312
C#CCC(=S)OCO + C (methane) ⇌ C#CCC (ethylacetylene) + OCOC=S	exchange of groups with methane	0.258	0.176
C#CCC(=S)OCO + ClCl (chlorine) ⇌ C#CCC(=S)OC(O)Cl + Cl (hydrogen chloride)	chlorination of a saturated carbon	-1.211	-1.201
C#CCC(=S)OCO + [H][H] (hydrogen) ⇌ C=CCC(=S)OCO	hydrogenation of the C#C bond to C=C	-1.838	-1.457
C#Cc1cccc(C=CCS(C)(=O)=O)c1 + BrBr (bromine) ⇌ C#Cc1cccc(C(Br)C(Br)CS(C)(=O)=O)c1	addition of bromine to the C=C bond	-0.970	-0.425
C#Cc1cccc(C=CCS(C)(=O)=O)c1 + O (water) ⇌ C#Cc1cccc(CC(O)CS(C)(=O)=O)c1	addition of water to the C=C bond	-0.409	0.129
C#Cc1cccc(C=CCS(C)(=O)=O)c1 + C (methane) ⇌ C#C (acetylene) + Cc1cccc(C=CCS(C)(=O)=O)c1	exchange of groups with methane	0.332	0.299
C#Cc1cccc(C=CCS(C)(=O)=O)c1 + C=CC=C (1,3-butadiene) ⇌ C#Cc1cccc(C2CC=CCC2CS(C)(=O)=O)c1	Diels-Alder reaction with 1,3-butadiene	-1.611	-0.942
O=C(O)C#[N+][O-] + CN (methylamine) ⇌ CNC(=O)C#[N+][O-] + O (water)	condensation of the acid with methylamine	-0.465	-0.449
O=C(O)C#[N+][O-] + C (methane) ⇌ C#[N+][O-] + CC(=O)O (acetic acid)	exchange of groups with methane	-0.156	-0.257
O=C(O)C#[N+][O-] + C (methane) ⇌ CC#[N+][O-] + O=CO (formic acid)	exchange of groups with methane	-0.040	-0.099
O=C(O)C#[N+][O-] + CO (methanol) ⇌ COC(=O)C#[N+][O-] + O (water)	esterification with methanol	-0.257	-0.207
c1cc2c([nH]1)CNCC2 + O[N+](=O)[O-] (nitric acid) ⇌ O=[N+]([O-])c1cc2c([nH]1)CNCC2 + O (water)	nitration of the aromatic ring with nitric acid	-1.413	-1.348
c1cc2c([nH]1)CNCC2 + ClCl (chlorine) ⇌ ClC1NCCc2cc[nH]c21 + Cl (hydrogen chloride)	chlorination of a saturated carbon	-1.617	-1.597
c1cc2c([nH]1)CNCC2 + ClCl (chlorine) ⇌ Clc1cc2c([nH]1)CNCC2 + Cl (hydrogen chloride)	chlorination of the aromatic ring	-1.190	-1.176
c1cc2c([nH]1)CNCC2 + O[N+](=O)[O-] (nitric acid) ⇌ O=[N+]([O-])c1c[nH]c2c1CCNC2 + O (water)	nitration of the aromatic ring with nitric acid	-1.400	-1.340
CC(=O)c1cc(S(C)(=O)=O)n[nH]1 + ClCl (chlorine) ⇌ CC(=O)c1cc(S(=O)(=O)CCl)n[nH]1 + Cl (hydrogen chloride)	chlorination of a saturated carbon	-0.999	-0.966
CC(=O)c1cc(S(C)(=O)=O)n[nH]1 + O (water) ⇌ CC(O)(O)c1cc(S(C)(=O)=O)n[nH]1	hydration of the carbonyl group	-0.114	0.407
CC(=O)c1cc(S(C)(=O)=O)n[nH]1 + CN (methylamine) ⇌ CN=C(C)c1cc(S(C)(=O)=O)n[nH]1 + O (water)	imine formation with methylamine	-0.116	-0.071
CC(=O)c1cc(S(C)(=O)=O)n[nH]1 + ClCl (chlorine) ⇌ CC(=O)c1[nH]nc(S(C)(=O)=O)c1Cl + Cl (hydrogen chloride)	chlorination of the aromatic ring	-0.987	-0.946
CCc1cc(S)nnn1 + ClCl (chlorine) ⇌ CC(Cl)c1cc(S)nnn1 + Cl (hydrogen chloride)	chlorination of a saturated carbon	-1.254	-1.213
CCc1cc(S)nnn1 + O[N+](=O)[O-] (nitric acid) ⇌ CCc1nnnc(S)c1[N+](=O)[O-] + O (water)	nitration of the aromatic ring with nitric acid	-0.938	-0.850
CCc1cc(S)nnn1 + C (methane) ⇌ CC (ethane) + Cc1cc(S)nnn1	exchange of groups with methane	0.125	0.067
CCc1cc(S)nnn1 + ClCl (chlorine) ⇌ Sc1cc(CCCl)nnn1 + Cl (hydrogen chloride)	chlorination of a saturated carbon	-1.232	-1.197
CCCC(=O)CC(C)C + CO (methanol) ⇌ CCCC(O)(CC(C)C)OC	addition of methanol to the carbonyl group	-0.275	0.314
CCCC(=O)CC(C)C + C (methane) ⇌ CC(=O)CC(C)C + CCC (propane)	exchange of groups with methane	0.124	0.029
CCCC(=O)CC(C)C + NO (hydroxylamine) ⇌ CCCC(CC(C)C)=NO + O (water)	oxime formation	-0.426	-0.362
CCCC(=O)CC(C)C + O (water) ⇌ CCCC(O)(O)CC(C)C	hydration of the carbonyl group	-0.140	0.377